Enthalpies of isomers (calculated, isolated molecules, 298.15 K)

C9H13N7OS (±3 kJ/mol):

| isomer | ΔH relative to the lowest isomer listed (kJ/mol) |
| --- | --- |
| OCCNC[C@@H](Nc1cncnn1)c1cnns1 | 257 |
| CC(=O)N[C@@H](NN)Nc1cnc2nc(C)sc2n1 | 0 |

C5H12N2O3S (±2 kJ/mol):

| isomer | ΔH relative to the lowest isomer listed (kJ/mol) |
| --- | --- |
| CC(=O)CS(=O)(=O)NCCN | 68 |
| CN(CS(C)(=O)=O)C(=O)CN | 62 |
| CCNS(=O)(=O)CNC(C)=O | 10 |
| CCCNS(=O)(=O)CC(N)=O | 0 |

C9H13NO (±0.9 kJ/mol):

| isomer | ΔH relative to the lowest isomer listed (kJ/mol) |
| --- | --- |
| C#C[C@H]1CC[C@@H](/C=N/O)CC1 | 5 |
| C#C[C@H]1CC[C@@H](/C=N\O)CC1 | 4 |
| C#C[C@H]1CC[C@H](/C=N\O)CC1 | 4 |
| C#C[C@H]1CC[C@H](/C=N/O)CC1 | 0 |